Calculated reaction thermochemistry (gas phase, 298.15 K, ±0.5 kcal/mol)

reaction: type | heat of reaction (kcal/mol)
CC(CF)C(Cl)C(N)=O + hydrogen chloride, Cl -> CC(CF)CC(N)=O + chlorine, ClCl: reverse of the chlorination of a saturated carbon | 28.2
ethane, CC + NC(=O)CCCF -> CC(CF)CC(N)=O + methane, C: reverse of the exchange of groups with methane | -4.0
CC(CF)CC(=O)O + ammonia, N -> CC(CF)CC(N)=O + water, O: reverse of the hydrolysis of the C(=O)-N bond | -0.9
CC(C)CF + acetamide, CC(N)=O -> CC(CF)CC(N)=O + methane, C: reverse of the exchange of groups with methane | -3.6
CC(C)CC(C)CF -> CC(CF)CC1CC1 + hydrogen, [H][H]: reverse of the opening of the three-membered ring with hydrogen | 37.5
CC(Cl)(CF)CC1CC1 + hydrogen chloride, Cl -> CC(CF)CC1CC1 + chlorine, ClCl: reverse of the chlorination of a saturated carbon | 33.6
CCCCC(C)CF -> CC(CF)CC1CC1 + hydrogen, [H][H]: reverse of the opening of the three-membered ring with hydrogen | 35.7
CC(CF)CC1(Cl)CC1 + hydrogen chloride, Cl -> CC(CF)CC1CC1 + chlorine, ClCl: reverse of the chlorination of a saturated carbon | 31.7
CC(CF)C(Cl)Cl + hydrogen chloride, Cl -> CC(CF)CCl + chlorine, ClCl: reverse of the chlorination of a saturated carbon | 27.0
CCCCl + CCF -> CC(CF)CCl + methane, C: reverse of the exchange of groups with methane | -3.8
CC(CCl)C(F)Cl + hydrogen chloride, Cl -> CC(CF)CCl + chlorine, ClCl: reverse of the chlorination of a saturated carbon | 30.8
C=C(C)CF + hydrogen chloride, Cl -> CC(CF)CCl: reverse of the loss of hydrogen chloride | -14.2
CC(CF)C(F)Cl + hydrogen chloride, Cl -> CC(CF)CF + chlorine, ClCl: reverse of the chlorination of a saturated carbon | 31.1
CC(Cl)(CF)CF + hydrogen chloride, Cl -> CC(CF)CF + chlorine, ClCl: reverse of the chlorination of a saturated carbon | 30.7
CCCF + CCF -> CC(CF)CF + methane, C: reverse of the exchange of groups with methane | -3.5
CCCF + CCN(C)C -> CC(CF)CN(C)C + methane, C: reverse of the exchange of groups with methane | -4.4
CC(C)CF + trimethylamine, CN(C)C -> CC(CF)CN(C)C + methane, C: reverse of the exchange of groups with methane | -3.8
CC(CF)CN(C)CCl + hydrogen chloride, Cl -> CC(CF)CN(C)C + chlorine, ClCl: reverse of the chlorination of a saturated carbon | 34.2
CN(C)CC(CF)CCl + hydrogen chloride, Cl -> CC(CF)CN(C)C + chlorine, ClCl: reverse of the chlorination of a saturated carbon | 28.4
CC(C)CS + fluoromethane, CF -> CC(CF)CS + methane, C: reverse of the exchange of groups with methane | -6.1
CC(CF)C(S)Cl + hydrogen chloride, Cl -> CC(CF)CS + chlorine, ClCl: reverse of the chlorination of a saturated carbon | 28.2
CC(CS)C(F)Cl + hydrogen chloride, Cl -> CC(CF)CS + chlorine, ClCl: reverse of the chlorination of a saturated carbon | 31.3
CC(CN)CS + hydrogen bromide, Br -> CC(CS)CBr + ammonia, N: reverse of the exchange of bromine for amino | -6.1
ethane, CC + SCCCBr -> CC(CS)CBr + methane, C: reverse of the exchange of groups with methane | -4.7
C=C(C)CS + hydrogen bromide, Br -> CC(CS)CBr: reverse of the loss of hydrogen bromide | -15.8
CC(CS)CCl + hydrogen bromide, Br -> CC(CS)CBr + hydrogen chloride, Cl: reverse of the exchange of bromine for chlorine | -2.4
COC(=O)CC(C)CS + water, O -> CC(CS)CC(=O)O + methanol, CO: reverse of the esterification with methanol | 4.8
O=C(O)CC(CS)CCl + hydrogen chloride, Cl -> CC(CS)CC(=O)O + chlorine, ClCl: reverse of the chlorination of a saturated carbon | 28.7
CCCC(=O)O + CCS -> CC(CS)CC(=O)O + methane, C: reverse of the exchange of groups with methane | -4.7
CC(C)CS + carbon dioxide, O=C=O -> CC(CS)CC(=O)O: reverse of the loss of carbon dioxide | 6.2